# Conformers, calculated (isolated molecules, atoms numbered as in the SMILES, hydrogens last, ±0.1 kcal/mol)

## CC(=O)[C@]12CS[C@H](Cl)C[C@@H]1CCC[C@@H](N(C)C)C2

conformer: shape, relative energy (kcal/mol)
1: C1-C2-C4-C5 -52°; C13-C14-N15-C16 -64°; C2 on C4 axial; C18 on C4 equatorial; Cl8 on C7 equatorial; C11 on C10 equatorial, 0.00
2: C1-C2-C4-C5 -43°; C13-C14-N15-C16 77°; C2 on C4 axial; C18 on C4 equatorial; Cl8 on C7 equatorial; C11 on C10 equatorial, 0.30
3: C1-C2-C4-C5 -46°; C13-C14-N15-C16 -161°; C2 on C4 axial; C18 on C4 equatorial; Cl8 on C7 equatorial; C11 on C10 equatorial, 1.12
4: C1-C2-C4-C5 -42°; C13-C14-N15-C16 -165°; C2 on C4 axial; C18 on C4 equatorial; Cl8 on C7 equatorial; C11 on C10 equatorial, 1.46

## CC(=O)[C@]12CSCO[C@H]1CC[C@@H](CNc1cnncc1Cl)C2

1: C1-C2-C4-C5 -72°; C11-C12-C13-N14 179°; C12-C13-N14-C15 62°; C13-N14-C15-C16 22°, 0.00
2: C1-C2-C4-C5 -43°; C11-C12-C13-N14 -176°; C12-C13-N14-C15 -90°; C13-N14-C15-C16 -15°, 0.99
3: C1-C2-C4-C5 140°; C11-C12-C13-N14 -73°; C12-C13-N14-C15 173°; C13-N14-C15-C16 -13°; C2 on C4 axial; C22 on C4 equatorial; C10 on C9 axial; C2 on C4 equatorial; C5 on C4 axial; O8 on C9 equatorial; C13 on C12 axial, 1.93
4: C1-C2-C4-C5 -70°; C11-C12-C13-N14 63°; C12-C13-N14-C15 178°; C13-N14-C15-C16 -13°, 1.98
5: C1-C2-C4-C5 -41°; C11-C12-C13-N14 -69°; C12-C13-N14-C15 175°; C13-N14-C15-C16 11°, 3.09

## CC(=O)[C@]12CSCO[C@@H]1CC[C@H](CNc1cnncc1Cl)C2

1: C1-C2-C4-C5 92°; C11-C12-C13-N14 -61°; C12-C13-N14-C15 174°; C13-N14-C15-C16 -7°; hydrogen bond N14-H···O3 2.13 Å, 0.00
2: C1-C2-C4-C5 -39°; C11-C12-C13-N14 -177°; C12-C13-N14-C15 -66°; C13-N14-C15-C16 -19°, 1.91
3: C1-C2-C4-C5 -41°; C11-C12-C13-N14 -59°; C12-C13-N14-C15 -174°; C13-N14-C15-C16 13°, 2.51
4: C1-C2-C4-C5 -40°; C11-C12-C13-N14 69°; C12-C13-N14-C15 -179°; C13-N14-C15-C16 -10°, 2.74

## CC(=O)[C@]12CSCO[C@@H]1CC[C@@H](CNc1cnncc1Cl)C2

1: C1-C2-C4-C5 92°; C11-C12-C13-N14 -65°; C12-C13-N14-C15 178°; C13-N14-C15-C16 -13°; C2 on C4 axial; C22 on C4 equatorial; C10 on C9 equatorial; C2 on C4 axial; C5 on C4 equatorial; O8 on C9 equatorial; C13 on C12 equatorial, 0.00
2: C1-C2-C4-C5 -39°; C11-C12-C13-N14 -173°; C12-C13-N14-C15 -91°; C13-N14-C15-C16 -14°; C2 on C4 axial; C22 on C4 equatorial; C10 on C9 equatorial; C2 on C4 axial; C5 on C4 equatorial; O8 on C9 equatorial; C13 on C12 equatorial, 0.06
3: C1-C2-C4-C5 -38°; C11-C12-C13-N14 -173°; C12-C13-N14-C15 -178°; C13-N14-C15-C16 13°; C2 on C4 axial; C22 on C4 equatorial; C10 on C9 equatorial; C2 on C4 axial; C5 on C4 equatorial; O8 on C9 equatorial; C13 on C12 equatorial, 0.22
4: C1-C2-C4-C5 -39°; C11-C12-C13-N14 -65°; C12-C13-N14-C15 -73°; C13-N14-C15-C16 -12°; C2 on C4 axial; C22 on C4 equatorial; C10 on C9 equatorial; C2 on C4 axial; C5 on C4 equatorial; O8 on C9 equatorial; C13 on C12 equatorial, 0.43
5: C1-C2-C4-C5 -38°; C11-C12-C13-N14 63°; C12-C13-N14-C15 176°; C13-N14-C15-C16 -14°; C2 on C4 axial; C22 on C4 equatorial; C10 on C9 equatorial; C2 on C4 axial; C5 on C4 equatorial; O8 on C9 equatorial; C13 on C12 equatorial, 1.10

## CC(=O)[C@]12N[C@H]1CCNC[C@H]2C(C)C

1: C1-C2-C4-N5 -177°; C10-C11-C12-C13 -50°; hydrogen bond N5-H···O3 2.13 Å, 0.00
2: C1-C2-C4-N5 -165°; C10-C11-C12-C13 -165°; hydrogen bond N5-H···O3 2.14 Å, 0.07
3: C1-C2-C4-N5 179°; C10-C11-C12-C13 -77°; hydrogen bond N5-H···O3 2.20 Å, 0.46
4: C1-C2-C4-N5 166°; C10-C11-C12-C13 64°; hydrogen bond N5-H···O3 2.21 Å, 2.99

## CC(=O)[C@]12N[C@H]1CCNC[C@@H]2C(C)C

1: C1-C2-C4-N5 -179°; C10-C11-C12-C13 72°; hydrogen bond N5-H···O3 2.15 Å, 0.00
2: C1-C2-C4-N5 9°; C10-C11-C12-C13 69°, 0.27
3: C1-C2-C4-N5 160°; C10-C11-C12-C13 175°; hydrogen bond N5-H···O3 2.20 Å, 2.36
4: C1-C2-C4-N5 -34°; C10-C11-C12-C13 -47°, 3.98
5: C1-C2-C4-N5 -12°; C10-C11-C12-C13 56°, 4.43